Conformers, computed (isolated molecules, atoms numbered as in the SMILES, hydrogens last, from a machine-learned potential, ±0.1 kcal/mol)

**c1cncc(NC[C@]23CCC[C@H]2CNCC3)c1**

| conformer | shape | energy above the lowest (kcal/mol) |
| --- | --- | --- |
| 1 | C4-C5-N6-C7 16°; C5-N6-C7-C8 178°; N6-C7-C8-C9 -62°; C7 on C8 axial; C9 on C8 equatorial; C11 on C12 axial | 0.00 |
| 2 | C4-C5-N6-C7 17°; C5-N6-C7-C8 171°; N6-C7-C8-C9 166°; C7 on C8 equatorial; C9 on C8 axial; C11 on C12 equatorial | 0.56 |
| 3 | C4-C5-N6-C7 -42°; C5-N6-C7-C8 -98°; N6-C7-C8-C9 167°; C7 on C8 equatorial; C9 on C8 axial; C11 on C12 equatorial | 1.27 |
| 4 | C4-C5-N6-C7 -11°; C5-N6-C7-C8 -88°; N6-C7-C8-C9 57°; C7 on C8 axial; C9 on C8 equatorial; C11 on C12 axial | 1.73 |
| 5 | C4-C5-N6-C7 -17°; C5-N6-C7-C8 -176°; N6-C7-C8-C9 65°; C7 on C8 axial; C9 on C8 equatorial; C11 on C12 axial | 1.91 |

**c1cncc(NC[C@]23CCC[C@@H]2CNCC3)c1**

| conformer | shape | energy above the lowest (kcal/mol) |
| --- | --- | --- |
| 1 | C4-C5-N6-C7 18°; C5-N6-C7-C8 175°; N6-C7-C8-C9 -74°; C7 on C8 axial; C9 on C8 equatorial; C11 on C12 equatorial | 0.00 |
| 2 | C4-C5-N6-C7 169°; C5-N6-C7-C8 -166°; N6-C7-C8-C9 -179°; hydrogen bond N6-H···N14 1.93 Å | 1.25 |
| 3 | C4-C5-N6-C7 16°; C5-N6-C7-C8 162°; N6-C7-C8-C9 171°; hydrogen bond N6-H···N14 1.97 Å | 1.25 |
| 4 | C4-C5-N6-C7 -16°; C5-N6-C7-C8 -162°; N6-C7-C8-C9 -178°; hydrogen bond N6-H···N14 1.93 Å | 1.65 |
| 5 | C4-C5-N6-C7 -164°; C5-N6-C7-C8 -101°; N6-C7-C8-C9 23°; C7 on C8 axial; C9 on C8 equatorial; C11 on C12 equatorial | 2.49 |

**c1cncc(NC[C@H]2C[C@H]3SCC[C@H]3O2)c1**

| conformer | shape | energy above the lowest (kcal/mol) |
| --- | --- | --- |
| 1 | C4-C5-N6-C7 164°; C5-N6-C7-C8 -166°; N6-C7-C8-C9 -48° | 0.00 |
| 2 | C4-C5-N6-C7 164°; C5-N6-C7-C8 -81°; N6-C7-C8-C9 -58° | 0.15 |
| 3 | C4-C5-N6-C7 -162°; C5-N6-C7-C8 -179°; N6-C7-C8-C9 71° | 2.00 |
| 4 | C4-C5-N6-C7 18°; C5-N6-C7-C8 -179°; N6-C7-C8-C9 72° | 2.46 |
| 5 | C4-C5-N6-C7 160°; C5-N6-C7-C8 -179°; N6-C7-C8-C9 -64° | 2.69 |